# Enthalpies of isomers of C8H9NO2S, calculated (gas phase, 298.15 K, from a machine-learned potential, ±0.2 kcal/mol)

| isomer | enthalpy above the lowest of these (kcal/mol) |
| --- | --- |
| C[S@@](=O)[C@@H](C#N)Cc1ccco1 | 0.2 |
| C[S@@](=O)[C@H](C#N)Cc1ccco1 | 0.0 |